Distorted molecules: computed forces (meV/Å, ±9) and positions (Å); atoms in the order of the SMILES, hydrogens last

# CCc1ccc(C(F)F)s1

Energy above the relaxed shape: 7789 meV

Forces:
C1 -6911 -4676 -1809
C2 -7316 4628 4001
C3 16239 3212 4257
C4 -286 3918 6172
C5 3736 -3104 -3236
C6 1317 -610 -548
C7 -14216 1597 -1447
F8 956 2686 -447
F9 1786 272 -796
S10 -4223 1533 344
H11 -138 4387 3022
H12 1484 -482 -837
H13 1034 -905 437
H14 -912 2470 -2552
H15 899 -7191 -6435
H16 649 -4325 -2495
H17 -3650 560 -242
H18 9554 -3969 2612

Positions:
C1 -2.470 -0.747 -0.444
C2 -1.531 -0.402 -1.529
C3 -0.553 -0.179 -0.737
C4 0.769 -0.692 -1.037
C5 1.783 -0.287 0.061
C6 1.453 0.704 0.874
C7 2.402 1.518 1.754
F8 2.424 2.691 1.219
F9 1.580 1.619 2.958
S10 -0.101 1.137 0.422
H11 -2.906 -0.122 0.183
H12 -2.593 -1.642 0.183
H13 -3.499 -0.767 -1.011
H14 -2.042 0.440 -1.767
H15 -1.475 -1.156 -2.041
H16 0.819 -1.621 -1.349
H17 2.996 -0.642 0.078
H18 3.218 1.207 1.990

# O=C/C(CC1CCC1)=N\O

Energy above the relaxed shape: 149 meV

Forces:
O1 0 -13 0
C2 -4 15 -50
C3 -41 87 7
C4 -2151 2736 185
C5 -68 80 -22
C6 -11 -48 16
C7 10 26 9
C8 -2 -12 38
N9 -6 -22 12
O10 7 40 -4
H11 2 8 21
H12 2301 -2907 -188
H13 -42 44 5
H14 -1 -8 1
H15 9 11 -7
H16 -3 -3 -5
H17 -5 -2 -7
H18 -2 -8 2
H19 7 2 -20
H20 -1 5 -8
H21 2 -29 13

Positions:
O1 1.765 -1.177 2.175
C2 1.781 0.028 2.046
C3 1.474 0.662 0.731
C4 1.070 -0.212 -0.414
C5 -0.358 -0.710 -0.261
C6 -1.510 0.317 -0.349
C7 -2.329 -0.747 -1.114
C8 -1.001 -1.459 -1.450
N9 1.513 1.930 0.526
O10 1.862 2.656 1.668
H11 2.025 0.693 2.879
H12 1.697 -0.994 -0.461
H13 1.160 0.367 -1.333
H14 -0.451 -1.306 0.648
H15 -1.232 1.146 -0.999
H16 -1.917 0.714 0.578
H17 -2.949 -0.411 -1.941
H18 -2.934 -1.342 -0.434
H19 -0.591 -1.099 -2.394
H20 -0.979 -2.546 -1.439
H21 1.851 3.558 1.342

# N/C=C/C=C/C=C\c1ccc(N)cc1

Energy above the relaxed shape: 5578 meV

Forces:
N1 -5799 4809 -3540
C2 710 -413 -337
C3 775 -4173 4047
C4 -1627 1660 -470
C5 -1624 -3984 -1378
C6 -2163 6353 -3010
C7 3773 -2243 3799
C8 -3289 -721 -3870
C9 -6308 -1768 -1680
C10 9383 2136 7272
C11 2185 150 -949
N12 4378 6107 -10437
C13 -5741 -4675 994
C14 146 2295 1615
H15 4566 -2327 1580
H16 1315 460 1644
H17 360 -767 274
H18 -994 703 -2501
H19 548 796 -302
H20 2224 -1050 2000
H21 861 -743 1051
H22 -930 936 -1407
H23 223 1486 -1944
H24 -1321 -1682 -469
H25 -677 -2857 -720
H26 -3720 -1546 8749
H27 426 64 576
H28 2317 991 -587

Positions:
N1 -3.085 -4.870 -1.564
C2 -3.022 -3.418 -1.821
C3 -2.008 -2.550 -1.445
C4 -1.965 -1.174 -1.606
C5 -1.136 -0.256 -1.010
C6 -1.018 1.013 -1.420
C7 -0.342 2.091 -0.954
C8 0.767 1.897 0.225
C9 2.021 2.586 0.063
C10 2.887 2.296 0.924
C11 2.703 1.661 2.231
N12 3.689 1.367 3.276
C13 1.536 1.109 2.267
C14 0.545 0.952 1.206
H15 -2.292 -5.173 -1.215
H16 -3.556 -5.348 -2.376
H17 -3.826 -2.968 -2.435
H18 -1.334 -2.972 -0.531
H19 -2.855 -0.884 -2.176
H20 -0.406 -0.690 -0.461
H21 -1.723 1.334 -2.269
H22 -0.164 3.080 -1.260
H23 2.217 3.211 -0.719
H24 3.845 2.986 0.939
H25 4.209 2.361 3.377
H26 3.509 1.302 4.131
H27 1.213 0.514 3.111
H28 -0.489 0.456 1.427

# COCC/C(O)=C/C(C)=O

Energy above the relaxed shape: 1688 meV

Forces:
C1 -3841 -2475 5370
O2 3458 -1494 -4271
C3 1805 2750 1548
C4 2498 -3124 2237
C5 -5225 -7840 3523
O6 -1667 414 -1635
C7 5360 7792 -3153
C8 -856 -457 362
C9 494 -819 928
O10 -521 674 -1358
H11 -89 897 -1548
H12 -135 961 88
H13 513 637 39
H14 -269 339 -1042
H15 -1273 -517 -479
H16 -1351 1845 -1899
H17 253 446 368
H18 1224 255 798
H19 212 -704 944
H20 225 -370 -1025
H21 -1432 854 -449
H22 619 -64 655

Positions:
C1 -2.992 0.019 1.628
O2 -2.196 -0.052 0.627
C3 -1.840 -1.427 0.225
C4 -0.790 -1.225 -0.851
C5 0.575 -0.647 -0.357
O6 1.128 -1.352 0.690
C7 1.051 0.365 -0.883
C8 2.381 0.923 -0.339
C9 2.954 2.139 -1.022
O10 2.939 0.418 0.655
H11 -2.635 -0.511 2.624
H12 -3.223 1.021 1.894
H13 -3.969 -0.534 1.454
H14 -1.421 -1.927 1.147
H15 -2.678 -1.960 -0.120
H16 -1.047 -0.735 -1.706
H17 -0.596 -2.255 -1.238
H18 1.903 -0.817 0.871
H19 0.615 0.923 -1.742
H20 3.397 1.871 -1.948
H21 2.246 2.892 -1.180
H22 3.720 2.604 -0.443

# C=C(/C=C/[S@@](C)=O)c1ccc(C(F)(F)F)cc1

Energy above the relaxed shape: 3848 meV

Forces:
C1 -53 367 -4726
C2 -207 -2050 14670
C3 2744 -1810 -3411
C4 1388 -1132 -2078
S5 -120 41 -254
C6 47 -43 -53
O7 -34 45 145
C8 -2704 3038 -4090
C9 -273 -114 311
C10 139 71 215
C11 -21 51 -44
C12 1 -33 -26
F13 1 1 -2
F14 -4 -3 -3
F15 -1 10 -3
C16 155 189 102
C17 -778 1086 -623
H18 -114 158 -176
H19 168 -49 -268
H20 -384 317 406
H21 9 -8 31
H22 -8 1 2
H23 7 19 10
H24 -1 19 5
H25 36 -101 -85
H26 27 -15 21
H27 -19 20 -20
H28 -3 -77 -55

Positions:
C1 0.399 -0.878 2.974
C2 0.456 -0.741 1.234
C3 1.447 -1.521 0.883
C4 1.524 -1.599 -0.449
S5 2.748 -2.655 -1.176
C6 3.639 -1.346 -2.032
O7 3.630 -3.130 -0.087
C8 -0.535 0.081 0.916
C9 -1.904 -0.115 1.097
C10 -2.830 0.697 0.452
C11 -2.388 1.716 -0.379
C12 -3.365 2.588 -1.108
F13 -4.599 2.494 -0.607
F14 -3.009 3.877 -1.058
F15 -3.443 2.262 -2.408
C16 -1.025 1.924 -0.571
C17 -0.106 1.107 0.069
H18 -0.329 -0.331 3.555
H19 1.103 -1.507 3.502
H20 2.181 -2.080 1.456
H21 0.836 -1.120 -1.135
H22 2.969 -0.851 -2.734
H23 4.017 -0.651 -1.287
H24 4.458 -1.821 -2.568
H25 -2.241 -0.914 1.742
H26 -3.888 0.538 0.597
H27 -0.687 2.728 -1.209
H28 0.953 1.278 -0.068

# OB(O)[C@@H]1C=CCCC1

Energy above the relaxed shape: 263 meV

Forces:
O1 -1605 -1644 -472
B2 -456 1340 305
O3 514 555 -210
C4 -382 250 -1039
C5 439 -305 1
C6 31 -681 642
C7 2327 -342 -804
C8 962 -22 692
C9 545 1056 -21
H10 1250 -260 569
H11 185 119 97
H12 -28 -104 300
H13 -112 169 -169
H14 -56 128 -164
H15 -1822 -378 977
H16 -585 653 -457
H17 -696 -104 34
H18 -4 -71 -197
H19 -612 -300 -32
H20 104 -61 -53

Positions:
O1 -0.814 2.682 -1.709
B2 -0.920 1.290 -1.460
O3 -2.116 0.657 -1.741
C4 0.260 0.574 -0.686
C5 0.257 -0.885 -0.998
C6 0.356 -1.825 -0.063
C7 0.545 -1.536 1.406
C8 0.982 -0.099 1.607
C9 0.095 0.812 0.809
H10 -1.671 2.972 -2.117
H11 -2.118 -0.288 -1.573
H12 1.188 1.031 -1.064
H13 0.235 -1.219 -2.027
H14 0.347 -2.878 -0.332
H15 -0.333 -1.707 1.934
H16 1.296 -2.255 1.836
H17 2.049 0.033 1.310
H18 0.935 0.163 2.672
H19 -0.924 0.684 1.133
H20 0.314 1.861 1.030

# COP(OC)OCB(O)O

Energy above the relaxed shape: 1065 meV

Forces:
C1 -1379 -4351 -853
O2 1938 -2093 959
P3 -1385 2157 -2639
O4 -219 -1377 2349
C5 591 2520 -294
O6 1101 -132 -788
C7 1351 -31 2565
B8 128 525 -349
O9 2277 -600 -2431
O10 1226 234 -1418
H11 -567 917 294
H12 808 1791 751
H13 38 1110 -118
H14 -395 -170 -179
H15 295 -460 28
H16 -146 -421 -544
H17 -1252 -797 -774
H18 -961 1113 -573
H19 -2866 999 2862
H20 -583 -934 1151

Positions:
C1 2.078 -1.563 0.551
O2 0.742 -1.031 0.301
P3 0.793 0.360 -0.397
O4 0.933 -0.145 -1.978
C5 0.940 0.764 -3.001
O6 -0.830 0.555 -0.423
C7 -1.443 1.225 0.652
B8 -2.007 0.198 1.764
O9 -1.522 -1.066 1.869
O10 -3.002 0.674 2.609
H11 2.458 -2.134 -0.336
H12 2.834 -0.916 0.841
H13 1.948 -2.406 1.273
H14 1.573 1.634 -2.715
H15 -0.056 1.168 -3.253
H16 1.447 0.344 -3.847
H17 -0.681 1.934 1.167
H18 -2.249 1.776 0.271
H19 -0.747 -1.283 1.114
H20 -3.178 -0.024 3.205

# C=C/C=C/C=C\C=C/[Si](C)(C)C

Energy above the relaxed shape: 3956 meV

Forces:
C1 1085 -179 9264
C2 1306 -1161 -6548
C3 -707 284 4020
C4 -1680 1018 -4410
C5 1756 1259 -1794
C6 -3580 1190 -2986
C7 8919 -2741 540
C8 -5772 1447 3912
Si9 2456 -4236 3235
C10 -2438 1752 -2178
C11 -3467 -694 -2430
C12 4564 1173 -3077
H13 -1107 860 -3664
H14 -1465 298 -1617
H15 494 -106 1226
H16 183 -362 612
H17 803 -496 780
H18 311 -1338 1987
H19 644 -187 -453
H20 -2512 830 -766
H21 329 -205 -511
H22 -848 -641 -654
H23 267 173 -374
H24 2399 1642 1880
H25 954 1804 1350
H26 2254 -322 500
H27 -120 -219 -244
H28 -1102 -380 1915
H29 549 -1658 644
H30 -4474 1199 -157

Positions:
C1 5.050 -1.209 -4.033
C2 4.319 -0.977 -2.755
C3 2.931 -0.656 -2.844
C4 2.244 -0.625 -1.588
C5 0.825 -0.191 -1.597
C6 0.114 0.097 -0.497
C7 0.314 -0.083 0.831
C8 -0.426 -0.055 1.851
Si9 -2.331 0.527 1.800
C10 -2.375 2.154 1.222
C11 -2.732 0.391 3.682
C12 -3.345 -0.750 0.923
H13 4.525 -0.885 -4.814
H14 6.129 -1.462 -3.779
H15 4.751 -1.291 -1.855
H16 2.457 -0.355 -3.791
H17 2.704 -0.764 -0.654
H18 0.485 0.265 -2.619
H19 -0.904 0.521 -0.655
H20 1.476 -0.427 1.098
H21 -0.091 -0.196 2.882
H22 -3.369 2.603 1.261
H23 -2.024 2.277 0.214
H24 -2.030 2.896 1.824
H25 -2.163 1.049 4.230
H26 -3.893 0.627 3.718
H27 -2.568 -0.598 4.099
H28 -2.959 -0.694 -0.189
H29 -3.258 -1.720 1.284
H30 -4.291 -0.475 1.002